Computed geometry (gas phase, Å, at the energy minimum)

CCSc1cncc(N(C(=O)Cc2nnns2)C(=O)OCC=O)c1, C13H13N5O4S2:

Rotational constants (GHz): 0.252, 0.171, 0.129

37
CCSc1cncc(N(C(=O)Cc2nnns2)C(=O)OCC=O)c1 C13H13N5O4S2
C 1.7148 -3.3464 0.4613
C 1.1664 -3.3459 1.8781
S 2.0310 -2.2260 3.0028
C 1.5768 -0.6424 2.3931
C 2.3208 0.4619 2.8312
N 2.0667 1.7195 2.4814
C 1.0462 1.9422 1.6493
C 0.2713 0.9095 1.1524
N -0.8005 1.1696 0.2310
C -2.1044 0.9658 0.7216
O -2.2891 0.8694 1.9072
C -3.2470 0.8063 -0.2637
C -3.0186 -0.3637 -1.1662
N -2.1918 -1.3359 -0.8642
N -2.1686 -2.2878 -1.8307
N -2.9338 -2.0837 -2.8315
S -3.7711 -0.6371 -2.6589
C -0.5190 1.4683 -1.0906
O -1.3288 1.7677 -1.9325
O 0.7981 1.3613 -1.3206
C 1.2087 1.8917 -2.5671
C 1.1722 3.4014 -2.5542
O 0.7907 4.0445 -1.6128
C 0.5192 -0.4011 1.5259
H 1.1502 -4.0419 -0.1590
H 2.7615 -3.6439 0.4595
H 1.6435 -2.3592 0.0080
H 0.0996 -3.1277 1.9046
H 1.2991 -4.3211 2.3458
H 3.1614 0.3098 3.4976
H 0.8551 2.9655 1.3529
H -4.1292 0.6283 0.3483
H -3.3871 1.7096 -0.8500
H 2.2322 1.5535 -2.7179
H 0.5856 1.5243 -3.3832
H 1.5282 3.8807 -3.4818
H -0.1102 -1.1869 1.1327

CCSc1cnccc1Cl, C7H8ClNS:

Rotational constants (GHz): 1.265, 0.880, 0.630

18
CCSc1cnccc1Cl C7H8ClNS
C 1.1948 2.0555 -0.7951
C 0.6629 1.1424 -1.8832
S 1.0383 -0.6129 -1.6076
C 0.1439 -0.9102 -0.1194
C 0.8478 -1.1321 1.0698
N 0.2885 -1.4117 2.2454
C -1.0446 -1.4734 2.2800
C -1.8548 -1.2714 1.1717
C -1.2481 -0.9933 -0.0445
Cl -2.2385 -0.7638 -1.4342
H 0.9623 3.0944 -1.0294
H 0.7423 1.8196 0.1672
H 2.2738 1.9541 -0.6969
H 1.1346 1.3555 -2.8424
H -0.4121 1.2522 -2.0132
H 1.9285 -1.0754 1.0452
H -1.4901 -1.6940 3.2408
H -2.9297 -1.3355 1.2460

CCSc1n[nH]nc1/C=N\[C@H]1CCCCc2ncoc21, C13H17N5OS:

Rotational constants (GHz): 0.708, 0.141, 0.133

37
CCSc1n[nH]nc1/C=N\[C@H]1CCCCc2ncoc21 C13H17N5OS
C 0.2613 -4.5435 4.1146
C 1.2780 -3.4338 4.3088
S 0.7476 -1.8371 3.6405
C 0.9059 -2.1469 1.9348
N 1.5636 -3.1812 1.4142
N 1.4458 -2.9790 0.1050
N 0.7806 -1.9110 -0.2758
C 0.4146 -1.3407 0.8793
C -0.4019 -0.1309 1.0326
N -0.5895 0.8508 0.2427
C 0.0874 0.8877 -1.0568
C -0.8850 0.4235 -2.1427
C -2.1402 1.2740 -2.3336
C -1.9278 2.5940 -3.0751
C -1.3101 3.7176 -2.2493
C 0.0577 3.4299 -1.7334
N 1.0165 4.4382 -1.6122
C 2.0384 3.8452 -1.0979
O 1.8725 2.5310 -0.8576
C 0.5874 2.2707 -1.2763
H 0.0859 -4.7220 3.0562
H 0.6323 -5.4679 4.5575
H -0.6852 -4.2881 4.5866
H 2.2364 -3.6811 3.8584
H 1.4434 -3.2275 5.3656
H 1.8324 -3.6235 -0.5602
H -0.9132 -0.0807 1.9928
H 0.9523 0.2221 -1.0786
H -1.1749 -0.5956 -1.8819
H -0.3344 0.3666 -3.0849
H -2.6048 1.4637 -1.3633
H -2.8512 0.6768 -2.9074
H -2.8954 2.9451 -3.4380
H -1.3083 2.4145 -3.9582
H -1.9664 3.9460 -1.4046
H -1.2472 4.6250 -2.8495
H 2.9959 4.2683 -0.8524